Electron affinities of radicals (computed, isolated molecules, 298.15 K, machine-learned potential, ±0.5 kcal/mol):

| radical | anion | electron affinity (kcal/mol) |
| --- | --- | --- |
| [CH2]C(=O)OCC(CC=O)C(C)=O | [CH2-]C(=O)OCC(CC=O)C(C)=O | 50.5 |
| CC(=O)OC[C](CC=O)C(C)=O | CC(=O)OC[C-](CC=O)C(C)=O | 52.1 |
| [CH2]C(=O)C(CC=O)COC(C)=O | [CH2-]C(=O)C(CC=O)COC(C)=O | 54.7 |
| CC(=O)OCC([CH]C=O)C(C)=O | CC(=O)OCC([CH-]C=O)C(C)=O | 56.8 |